Effects of one substituent, computed (isolated molecules, 298.15 K, from a machine-learned potential, ±2 kJ/mol)

**Bond dissociation enthalpy**

{"substituent": "tert-butyl", "molecule": "CC(C)(C)c1ccnc(Cc2ccccc2)n1", "product": "CC(C)(C)c1[c]cnc(Cc2ccccc2)n1 + [H]", "bond_dissociation_enthalpy_kj_per_mol": 474}
{"substituent": "isopropyl", "molecule": "CC(C)c1ccnc(Cc2ccccc2)n1", "product": "CC(C)c1[c]cnc(Cc2ccccc2)n1 + [H]", "bond_dissociation_enthalpy_kj_per_mol": 478}
{"substituent": "amino", "molecule": "Nc1ccnc(Cc2ccccc2)n1", "product": "Nc1[c]cnc(Cc2ccccc2)n1 + [H]", "bond_dissociation_enthalpy_kj_per_mol": 478}
{"substituent": "cyclopropyl", "molecule": "c1ccc(Cc2nccc(C3CC3)n2)cc1", "product": "[c]1cnc(Cc2ccccc2)nc1C1CC1 + [H]", "bond_dissociation_enthalpy_kj_per_mol": 479}
{"substituent": "vinyl", "molecule": "C=Cc1ccnc(Cc2ccccc2)n1", "product": "C=Cc1[c]cnc(Cc2ccccc2)n1 + [H]", "bond_dissociation_enthalpy_kj_per_mol": 479}
{"substituent": "H", "molecule": "c1ccc(Cc2ncccn2)cc1", "product": "[c]1cnc(Cc2ccccc2)nc1 + [H]", "bond_dissociation_enthalpy_kj_per_mol": 479}
{"substituent": "mercapto", "molecule": "Sc1ccnc(Cc2ccccc2)n1", "product": "Sc1[c]cnc(Cc2ccccc2)n1 + [H]", "bond_dissociation_enthalpy_kj_per_mol": 481}
{"substituent": "chloro", "molecule": "Clc1ccnc(Cc2ccccc2)n1", "product": "Clc1[c]cnc(Cc2ccccc2)n1 + [H]", "bond_dissociation_enthalpy_kj_per_mol": 485}
{"substituent": "methoxy", "molecule": "COc1ccnc(Cc2ccccc2)n1", "product": "COc1[c]cnc(Cc2ccccc2)n1 + [H]", "bond_dissociation_enthalpy_kj_per_mol": 485}
{"substituent": "trifluoromethyl", "molecule": "FC(F)(F)c1ccnc(Cc2ccccc2)n1", "product": "FC(F)(F)c1[c]cnc(Cc2ccccc2)n1 + [H]", "bond_dissociation_enthalpy_kj_per_mol": 485}
{"substituent": "hydroxy", "molecule": "Oc1ccnc(Cc2ccccc2)n1", "product": "Oc1[c]cnc(Cc2ccccc2)n1 + [H]", "bond_dissociation_enthalpy_kj_per_mol": 486}
{"substituent": "methoxycarbonyl", "molecule": "COC(=O)c1ccnc(Cc2ccccc2)n1", "product": "COC(=O)c1[c]cnc(Cc2ccccc2)n1 + [H]", "bond_dissociation_enthalpy_kj_per_mol": 487}

{"substituent": "hydroxy", "molecule": "O=C(CO)Cc1ccc(Cl)cc1", "product": "O=C([CH]c1ccc(Cl)cc1)CO + [H]", "bond_dissociation_enthalpy_kj_per_mol": 345}
{"substituent": "carbamoyl", "molecule": "NC(=O)CC(=O)Cc1ccc(Cl)cc1", "product": "NC(=O)CC(=O)[CH]c1ccc(Cl)cc1 + [H]", "bond_dissociation_enthalpy_kj_per_mol": 347}
{"substituent": "H", "molecule": "CC(=O)Cc1ccc(Cl)cc1", "product": "CC(=O)[CH]c1ccc(Cl)cc1 + [H]", "bond_dissociation_enthalpy_kj_per_mol": 349}
{"substituent": "dimethylphosphino", "molecule": "CP(C)CC(=O)Cc1ccc(Cl)cc1", "product": "CP(C)CC(=O)[CH]c1ccc(Cl)cc1 + [H]", "bond_dissociation_enthalpy_kj_per_mol": 350}
{"substituent": "trimethylsilyl", "molecule": "C[Si](C)(C)CC(=O)Cc1ccc(Cl)cc1", "product": "C[Si](C)(C)CC(=O)[CH]c1ccc(Cl)cc1 + [H]", "bond_dissociation_enthalpy_kj_per_mol": 350}
{"substituent": "oxiranyl", "molecule": "O=C(Cc1ccc(Cl)cc1)CC1CO1", "product": "O=C([CH]c1ccc(Cl)cc1)CC1CO1 + [H]", "bond_dissociation_enthalpy_kj_per_mol": 350}
{"substituent": "acetoxy", "molecule": "CC(=O)OCC(=O)Cc1ccc(Cl)cc1", "product": "CC(=O)OCC(=O)[CH]c1ccc(Cl)cc1 + [H]", "bond_dissociation_enthalpy_kj_per_mol": 352}

**Proton affinity**

{"substituent": "fluoro", "molecule": "Nc1nccc(F)n1", "product": "Nc1nc(F)cc[nH+]1", "proton_affinity_kj_per_mol": 900}
{"substituent": "carbamoyl", "molecule": "NC(=O)c1ccnc(N)n1", "product": "NC(=O)c1cc[nH+]c(N)n1", "proton_affinity_kj_per_mol": 903}
{"substituent": "trifluoromethoxy", "molecule": "Nc1nccc(OC(F)(F)F)n1", "product": "Nc1nc(OC(F)(F)F)cc[nH+]1", "proton_affinity_kj_per_mol": 906}
{"substituent": "H", "molecule": "Nc1ncccn1", "product": "Nc1nccc[nH+]1", "proton_affinity_kj_per_mol": 916}
{"substituent": "ethynyl", "molecule": "C#Cc1ccnc(N)n1", "product": "C#Cc1cc[nH+]c(N)n1", "proton_affinity_kj_per_mol": 919}
{"substituent": "dihydroxyboryl", "molecule": "Nc1nccc(B(O)O)n1", "product": "Nc1nc(B(O)O)cc[nH+]1", "proton_affinity_kj_per_mol": 919}
{"substituent": "hydroxymethyl", "molecule": "Nc1nccc(CO)n1", "product": "Nc1nc(CO)cc[nH+]1", "proton_affinity_kj_per_mol": 928}
{"substituent": "2-hydroxyethyl", "molecule": "Nc1nccc(CCO)n1", "product": "Nc1nc(CCO)cc[nH+]1", "proton_affinity_kj_per_mol": 936}
{"substituent": "vinyl", "molecule": "C=Cc1ccnc(N)n1", "product": "C=Cc1cc[nH+]c(N)n1", "proton_affinity_kj_per_mol": 936}
{"substituent": "cyclopropyl", "molecule": "Nc1nccc(C2CC2)n1", "product": "Nc1nc(C2CC2)cc[nH+]1", "proton_affinity_kj_per_mol": 948}
{"substituent": "methoxy", "molecule": "COc1ccnc(N)n1", "product": "COc1cc[nH+]c(N)n1", "proton_affinity_kj_per_mol": 950}
{"substituent": "amino", "molecule": "Nc1ccnc(N)n1", "product": "Nc1cc[nH+]c(N)n1", "proton_affinity_kj_per_mol": 970}